**Geometry (calculated, gas phase, Å, at the energy minimum)**

33
C14H12ClN3O3
H -0.9180 -1.5539 4.3237
H -5.0738 -0.0113 0.1266
H 3.3738 -0.3785 -0.3583
C -0.9041 0.9538 -1.3516
C -4.5785 0.5003 -0.6930
C -0.4342 1.3964 -2.5748
H -2.6878 1.9451 -1.4219
C 0.0359 0.3932 -0.4547
C -0.3109 -0.0406 0.8486
C -3.1236 0.1016 -0.7049
C 2.0038 -0.6949 1.2316
H -1.3039 -0.0562 3.4471
O 4.0734 -1.7206 1.5607
N -2.2585 1.1327 -1.0089
N 0.8238 1.3155 -2.9931
H -5.0314 0.1634 -1.6245
O 0.4201 -1.0713 2.9043
H -1.5602 -1.6365 2.6625
Cl -1.5418 2.1498 -3.6837
H -4.7222 1.5742 -0.5992
H 4.7826 -1.1900 1.9311
C 1.7092 0.7595 -2.1790
C -0.9280 -1.0752 3.3511
C 0.6451 -0.5809 1.6621
C 1.3798 0.2804 -0.8842
H -1.3353 0.0240 1.1686
C 3.0558 0.6625 -2.6622
N 2.9166 -1.1808 2.1751
H 2.5045 -1.9109 2.7412
C 4.1948 0.5663 -3.0480
C 2.3547 -0.2777 -0.0206
O -2.7520 -1.0270 -0.4630
H 5.1903 0.4876 -3.4088

Structure: C#Cc1nc(Cl)c(NC(C)=O)c2cc(OC)c(NO)cc12

31
C12H9ClN4O2S3
C -0.1174 2.8791 -0.8067
N 1.0566 -2.4304 0.5413
H 1.9766 -0.9865 3.2837
Cl 1.2254 3.8602 -1.2681
C -1.1490 0.7580 -0.3929
S -1.0154 -1.0340 -0.4584
N -1.2244 3.5376 -0.5348
H 3.3720 -3.0667 2.8457
C 0.0031 1.4860 -0.7535
N 1.8322 -2.3463 1.6448
H 0.7107 0.0910 -3.2284
H 2.5200 -4.5264 0.2686
C -3.4741 3.6118 0.1170
O -2.1758 -1.6384 0.1282
C 1.5228 0.7245 -2.8832
C 1.4881 -1.2569 2.3635
C 0.2953 -1.3665 0.6780
O -0.6363 -1.4098 -1.7793
C -2.3031 2.8452 -0.1801
C 2.8352 -3.2920 1.9369
C 3.0860 -4.3445 1.1686
S -3.9194 0.8033 0.3668
H -5.3518 4.7890 0.5985
H 2.4759 0.3080 -3.2011
C -4.4737 4.2360 0.3725
H 3.8697 -5.0276 1.4516
N 0.5003 -0.6078 1.7811
H -3.5751 -0.4885 0.3653
S 1.5634 0.7215 -1.0777
H 1.4285 1.7405 -3.2578
C -2.3464 1.4303 -0.0904

Structure: C#Cc1nc(Cl)c(SC)c(S(=O)(=O)c2ncn(C=C)n2)c1S

17
C8H4BrFN2O
C -0.7215 -0.1918 1.9186
C 0.0821 -0.4535 0.6620
H -2.1115 1.2685 1.2372
C 1.1424 -1.3530 0.5923
N 1.3498 -0.8187 -1.7309
O -0.8405 -1.0550 2.7559
H -0.8077 1.9243 -4.5240
C 1.7336 -1.4715 -0.6693
Br 1.8390 -2.3260 2.0234
C -0.4816 1.3815 -3.6713
N -0.3142 0.2459 -0.4102
H -1.8315 1.2461 3.0020
C -0.1132 0.7644 -2.7046
C 0.3241 0.0279 -1.5548
H -0.6318 1.9457 1.8738
C -1.3686 1.1578 2.0249
F 2.7511 -2.2925 -0.8251

Structure: C#Cc1nc(F)c(Br)c(C(C)=O)n1

19
C6H8N4S
H 1.4876 -0.0822 -2.0419
H -0.6329 -2.2539 2.1406
H 0.9221 2.0338 -0.8794
H -2.2286 0.0958 -1.8874
C 0.0650 1.7054 -1.4557
N 0.8955 0.0222 0.5723
H -2.5645 1.8157 -1.5864
C 2.0454 -1.5438 2.0752
N -1.2147 -0.7846 0.8250
C -0.4251 0.1186 0.2512
H 3.8350 -2.4310 3.1474
S 0.6742 0.6415 -2.8197
H -2.9074 0.6120 -0.3334
N -0.3296 -1.4804 1.5780
N -0.9017 1.1027 -0.5795
H -0.3974 2.5621 -1.9389
C -2.2268 0.8868 -1.1326
C 0.9124 -0.9988 1.4166
C 2.9914 -2.0220 2.6485

Structure: C#Cc1nc(N(C)CS)n[nH]1

35
C12H11BrN10O
N -2.3697 -1.5671 -0.9438
N 1.7867 -3.8463 1.1739
N -1.6027 1.8244 2.4590
C 2.3335 -2.6345 -0.8412
H 3.1897 -2.1850 -0.3259
O 1.9102 2.2279 -1.6494
H -1.7686 1.2788 3.2849
C -2.4046 2.7404 1.8823
H 3.3712 3.5112 -2.1083
N -0.8160 0.2952 -0.9011
C -1.1133 -1.0031 -0.9122
N 1.5048 -0.3420 -0.8332
C -0.6180 2.6099 0.8098
C 0.8803 1.9795 -0.8139
C 0.4881 0.5366 -0.8585
C -3.6961 3.0532 2.3821
N 0.3608 2.9070 -0.1282
H 2.6325 -2.8317 -1.8735
Br 1.3176 4.6275 -2.9262
N -0.4369 1.7290 1.7868
H 2.5720 -4.6184 -0.4563
N -1.8010 3.2712 0.8327
C 1.2108 -1.6388 -0.8462
H 2.5020 -3.2364 1.5628
H 2.3070 4.0329 -0.7358
H 0.8935 -3.4266 1.3984
N 1.8994 -3.8947 -0.2484
H -0.3792 -4.0973 -0.8533
C -4.7880 3.2952 2.8307
C -0.1272 -2.0036 -0.8828
H -2.9041 -3.6132 -0.9459
C -2.1377 -2.8564 -0.9315
H -5.7537 3.5195 3.2105
C 2.3705 3.5461 -1.7013
N -0.8140 -3.1903 -0.8972

Structure: C#Cc1nc(/N=C(/OCBr)c2nc(CNN)c3[nH]cnc3n2)n[nH]1